Heart cut from zinc oxide, Zn10O10, heated, 1.5 ps at each temperature, calculated

| temperature (K) | bonds left from before heating | pieces | outcome |
| --- | --- | --- | --- |
| 300 | 100% | 1 | bends but holds |
| 700 | 93% | 1 | bends but holds |
| 1100 | 85% | 1 | bends but holds |
| 1600 | 85% | 1 | bends but holds |
| 2200 | 82% | 1 | rearranges |

Relaxed (Å):
Zn (-3.25, 0.07, 4.70); O (-3.07, -1.62, 3.63); O (-2.95, -0.75, 6.37); Zn (-2.14, -2.20, 5.13); Zn (-2.10, -0.66, 2.32); Zn (-1.20, -0.32, 6.75); O (-1.30, -0.69, 0.72); O (-0.44, -2.04, 5.93); O (-2.06, 1.02, 3.58); Zn (0.24, 0.10, 0.47); Zn (-0.36, 0.98, 4.27); O (1.15, -0.03, 3.77); O (1.79, 0.87, 0.11); O (-0.06, 1.14, 6.36); Zn (1.06, -1.51, 4.99); Zn (2.98, 0.73, 1.39); Zn (1.64, 0.56, 6.42); O (2.78, -0.72, 5.83); O (4.15, 0.57, 2.72); Zn (3.19, 0.01, 4.11)